Conformers (computed, isolated molecules, atoms numbered as in the SMILES, hydrogens last, ±0.1 kcal/mol)

CS[N@@]1C[C@@H]1[S@](C)=O:

conformer: shape | energy above the lowest (kcal/mol)
- 1: C1-S2-N3-C4 105°; C4-C5-S6-C7 -144° | 0.00
- 2: C1-S2-N3-C4 -165°; C4-C5-S6-C7 -144° | 0.62
- 3: C1-S2-N3-C4 162°; C4-C5-S6-C7 -147° | 0.72

CS[N@@]1C[C@@H]1c1ccc(F)cc1:

- 1: C1-S2-N3-C4 -165°; C4-C5-C6-C7 -46° | 0.00
- 2: C1-S2-N3-C4 102°; C4-C5-C6-C7 126° | 0.34
- 3: C1-S2-N3-C4 108°; C4-C5-C6-C7 129° | 0.38
- 4: C1-S2-N3-C4 98°; C4-C5-C6-C7 48° | 1.85

CS[N@@]1C[C@H]1c1ccc(F)cc1:

- 1: C1-S2-N3-C4 -157°; C4-C5-C6-C7 -178° | 0.00
- 2: C1-S2-N3-C4 112°; C4-C5-C6-C7 149° | 0.51

C[Si](C)(C)[C@@H]1C[N@@]1CC(=O)O:

- 1: C1-Si2-C5-C6 24°; C6-N7-C8-C9 168°; N7-C8-C9-O10 -162°; C8-C9-O11-H26 -4°; hydrogen bond O11-H···N7 1.95 Å | 0.00
- 2: C1-Si2-C5-C6 -101°; C6-N7-C8-C9 -100°; N7-C8-C9-O10 165°; C8-C9-O11-H26 3°; hydrogen bond O11-H···N7 1.95 Å | 0.15
- 3: C1-Si2-C5-C6 -88°; C6-N7-C8-C9 153°; N7-C8-C9-O10 -10°; C8-C9-O11-H26 178° | 0.80